**Bond strengths, calculated (gas phase, 298.15 K, ±0.5 kcal/mol)**

**NCC(Cl)Cl**

| bond | radicals formed | bond dissociation enthalpy (kcal/mol) |
| --- | --- | --- |
| N-H | [NH]CC(Cl)Cl + [H] (hydrogen atom) | 102.4 |
| C-H | NC[C](Cl)Cl + [H] (hydrogen atom) | 95.7 |
| C-H | N[CH]C(Cl)Cl + [H] (hydrogen atom) | 91.0 |
| C-N | [NH2] (amino radical) + [CH2]C(Cl)Cl | 88.1 |
| C-C | [CH2]N + Cl[CH]Cl | 82.1 |
| C-Cl | NC[CH]Cl + [Cl] (chlorine atom) | 81.0 |

**CCC(=O)C=CCO**

| bond | radicals formed | bond dissociation enthalpy (kcal/mol) |
| --- | --- | --- |
| C-H | CCC(=O)[C]=CCO + [H] (hydrogen atom) | 109.0 |
| C-H | CCC(=O)C=[C]CO + [H] (hydrogen atom) | 106.1 |
| O-H | CCC(=O)C=CC[O] + [H] (hydrogen atom) | 105.3 |
| C-H | [CH2]CC(=O)C=CCO + [H] (hydrogen atom) | 101.9 |
| C-C | [CH]=CC(=O)CC + [CH2]O | 97.6 |
| C-C | CC[C]=O + [CH]=CCO | 96.4 |
| C-H | C[CH]C(=O)C=CCO + [H] (hydrogen atom) | 90.8 |
| C-C | [CH3] (methyl radical) + [CH2]C(=O)C=CCO | 84.5 |
| C-C | [CH2]C (ethyl radical) + O=[C]C=CCO | 83.5 |
| C-O | [CH2]C=CC(=O)CC + [OH] (hydroxyl radical) | 76.3 |
| C-H | CCC(=O)C=C[CH]O + [H] (hydrogen atom) | 67.5 |

**C#CCC(N)OC**

| bond | radicals formed | bond dissociation enthalpy (kcal/mol) |
| --- | --- | --- |
| C-H | [C]#CCC(N)OC + [H] (hydrogen atom) | 133.0 |
| C-C | [C]#C + [CH2]C(N)OC | 126.0 |
| N-H | C#CCC([NH])OC + [H] (hydrogen atom) | 101.4 |
| C-H | C#CCC(N)O[CH2] + [H] (hydrogen atom) | 95.6 |
| C-H | C#CC[C](N)OC + [H] (hydrogen atom) | 94.4 |
| C-H | C#C[CH]C(N)OC + [H] (hydrogen atom) | 90.6 |
| C-N | C#CC[CH]OC + [NH2] (amino radical) | 88.7 |
| C-O | C#CC[CH]N + C[O] (methoxy radical) | 84.6 |
| C-O | C#CCC(N)[O] + [CH3] (methyl radical) | 83.9 |
| C-C | C#C[CH2] + CO[CH]N | 75.4 |

**CCCC(C)(C)C**

| bond | radicals formed | bond dissociation enthalpy (kcal/mol) |
| --- | --- | --- |
| C-H | [CH2]C(C)(C)CCC + [H] (hydrogen atom) | 101.9 |
| C-H | [CH2]CCC(C)(C)C + [H] (hydrogen atom) | 101.4 |
| C-H | CC[CH]C(C)(C)C + [H] (hydrogen atom) | 99.4 |
| C-H | C[CH]CC(C)(C)C + [H] (hydrogen atom) | 98.2 |
| C-C | [CH3] (methyl radical) + [CH2]CC(C)(C)C | 88.7 |
| C-C | [CH2]C (ethyl radical) + [CH2]C(C)(C)C | 88.2 |
| C-C | CCC[C](C)C + [CH3] (methyl radical) | 86.8 |
| C-C | [CH2]CC + C[C](C)C (tert-butyl radical) | 85.6 |

**CN(C)CC(=O)CCO**

| bond | radicals formed | bond dissociation enthalpy (kcal/mol) |
| --- | --- | --- |
| O-H | CN(C)CC(=O)CC[O] + [H] (hydrogen atom) | 107.5 |
| C-O | [CH2]CC(=O)CN(C)C + [OH] (hydroxyl radical) | 96.4 |
| C-H | CN(C)CC(=O)C[CH]O + [H] (hydrogen atom) | 93.3 |
| C-H | [CH2]N(C)CC(=O)CCO + [H] (hydrogen atom) | 93.0 |
| C-H | CN(C)CC(=O)[CH]CO + [H] (hydrogen atom) | 92.6 |
| C-C | CN(C)C[C]=O + [CH2]CO | 84.8 |
| C-C | [CH2]C(=O)CN(C)C + [CH2]O | 82.5 |
| C-H | CN(C)[CH]C(=O)CCO + [H] (hydrogen atom) | 80.6 |
| C-N | [CH3] (methyl radical) + C[N]CC(=O)CCO | 78.5 |
| C-C | [CH2]N(C)C + O=[C]CCO | 75.9 |
| C-N | C[N]C + [CH2]C(=O)CCO | 72.9 |

**O=C(O)c1nc(F)co1**

| bond | radicals formed | bond dissociation enthalpy (kcal/mol) |
| --- | --- | --- |
| C-F | O=C(O)c1n[c]co1 + [F] (fluorine atom) | 129.1 |
| C-H | O=C(O)c1nc(F)[c]o1 + [H] (hydrogen atom) | 124.1 |
| O-H | [O]C(=O)c1nc(F)co1 + [H] (hydrogen atom) | 111.9 |
| C-O | O=[C]c1nc(F)co1 + [OH] (hydroxyl radical) | 109.7 |
| C-C | O=[C]O + Fc1co[c]n1 | 108.2 |

**NCC(N)CC(=O)O**

| bond | radicals formed | bond dissociation enthalpy (kcal/mol) |
| --- | --- | --- |
| C-O | NCC(N)C[C]=O + [OH] (hydroxyl radical) | 111.6 |
| O-H | NCC(N)CC([O])=O + [H] (hydrogen atom) | 111.5 |
| N-H | [NH]C(CN)CC(=O)O + [H] (hydrogen atom) | 102.2 |
| N-H | [NH]CC(N)CC(=O)O + [H] (hydrogen atom) | 100.8 |
| C-H | NCC(N)[CH]C(=O)O + [H] (hydrogen atom) | 96.1 |
| C-C | [CH2]C(N)CN + O=[C]O | 95.6 |
| C-H | NC[C](N)CC(=O)O + [H] (hydrogen atom) | 92.8 |
| C-H | N[CH]C(N)CC(=O)O + [H] (hydrogen atom) | 92.7 |
| C-N | [NH2] (amino radical) + [CH2]C(N)CC(=O)O | 88.5 |
| C-N | NC[CH]CC(=O)O + [NH2] (amino radical) | 88.4 |
| C-C | N[CH]CN + [CH2]C(=O)O | 80.9 |
| C-C | [CH2]N + N[CH]CC(=O)O | 77.9 |

**CCC(=O)SCC1CC1**

| bond | radicals formed | bond dissociation enthalpy (kcal/mol) |
| --- | --- | --- |
| C-H | CCC(=O)SCC1[CH]C1 + [H] (hydrogen atom) | 109.0 |
| C-H | CCC(=O)SC[C]1CC1 + [H] (hydrogen atom) | 105.9 |
| C-H | [CH2]CC(=O)SCC1CC1 + [H] (hydrogen atom) | 101.8 |
| C-H | CCC(=O)S[CH]C1CC1 + [H] (hydrogen atom) | 93.5 |
| C-C | [CH2]SC(=O)CC + [CH]1CC1 | 93.4 |
| C-H | C[CH]C(=O)SCC1CC1 + [H] (hydrogen atom) | 91.9 |
| C-C | [CH3] (methyl radical) + [CH2]C(=O)SCC1CC1 | 85.2 |
| C-C | [CH2]C (ethyl radical) + O=[C]SCC1CC1 | 82.5 |
| C-S | CC[C]=O + [S]CC1CC1 | 75.9 |
| C-S | CCC(=O)[S] + [CH2]C1CC1 | 75.1 |